Calculated forces (±0.00018 hartree/bohr), one bond to hydrogen stretched or pressed. Atoms in the order of the SMILES, hydrogens last

molecule	bond	relaxed length (bohr)	length (bohr)	force on H, away from its neighbour (hartree/bohr)	energy above the relaxed shape (hartree)
C=CCCl	C1–H5	2.044	1.880	0.0759	0.0057